Bond lengths and angles (computed, gas phase, atoms numbered as in the SMILES, hydrogens last)

**CC(C)(CNN)[C@H]1CSC[C@@H]1N**

| bond | length (Å) |
| --- | --- |
| C1-C2 | 1.533 |
| C2-C3 | 1.528 |
| C2-C4 | 1.535 |
| C4-N5 | 1.456 |
| N5-N6 | 1.427 |
| C2-C7 | 1.551 |
| C7-C8 | 1.529 |
| C8-S9 | 1.826 |
| S9-C10 | 1.813 |
| C10-C11 | 1.528 |
| C11-N12 | 1.458 |
| C11-C7 | 1.534 |
| C1-H13 | 1.086 |
| C1-H14 | 1.092 |
| C1-H15 | 1.092 |
| C3-H16 | 1.091 |
| C3-H17 | 1.089 |
| C3-H18 | 1.091 |
| C4-H19 | 1.102 |
| C4-H20 | 1.092 |
| N5-H21 | 1.010 |
| N6-H22 | 1.018 |
| N6-H23 | 1.011 |
| C7-H24 | 1.096 |
| C8-H25 | 1.090 |
| C8-H26 | 1.086 |
| C10-H27 | 1.091 |
| C10-H28 | 1.089 |
| C11-H29 | 1.093 |
| N12-H30 | 1.012 |
| N12-H31 | 1.014 |

| angle | value (degrees) |
| --- | --- |
| C1-C2-C3 | 108.5 |
| C1-C2-C4 | 108.3 |
| C1-C2-C7 | 110.9 |
| C3-C2-C4 | 107.5 |
| C3-C2-C7 | 111.4 |
| C4-C2-C7 | 110.0 |
| C2-C4-N5 | 112.9 |
| C4-N5-N6 | 113.0 |
| C2-C7-C8 | 113.0 |
| C2-C7-C11 | 116.7 |
| C8-C7-C11 | 104.8 |
| C7-C8-S9 | 107.5 |
| C8-S9-C10 | 93.3 |
| S9-C10-C11 | 106.1 |

**CO[C@]12CC[C@@H](SC)N[C@]1(NN)CCCCO2**

| bond | length (Å) |
| --- | --- |
| C1-O2 | 1.415 |
| O2-C3 | 1.413 |
| C3-C4 | 1.529 |
| C4-C5 | 1.515 |
| C5-C6 | 1.518 |
| C6-S7 | 1.864 |
| S7-C8 | 1.801 |
| C6-N9 | 1.430 |
| N9-C10 | 1.468 |
| C10-N11 | 1.468 |
| N11-N12 | 1.430 |
| C10-C13 | 1.531 |
| C13-C14 | 1.519 |
| C14-C15 | 1.523 |
| C15-C16 | 1.518 |
| C16-O17 | 1.430 |
| C10-C3 | 1.560 |
| O17-C3 | 1.399 |
| C1-H18 | 1.093 |
| C1-H19 | 1.090 |
| C1-H20 | 1.087 |
| C4-H21 | 1.089 |
| C4-H22 | 1.090 |
| C5-H23 | 1.090 |
| C5-H24 | 1.092 |
| C6-H25 | 1.091 |
| C8-H26 | 1.087 |
| C8-H27 | 1.089 |
| C8-H28 | 1.087 |
| N9-H29 | 1.011 |
| N11-H30 | 1.014 |
| N12-H31 | 1.015 |
| N12-H32 | 1.010 |
| C13-H33 | 1.087 |
| C13-H34 | 1.091 |
| C14-H35 | 1.092 |
| C14-H36 | 1.092 |
| C15-H37 | 1.093 |
| C15-H38 | 1.091 |
| C16-H39 | 1.090 |
| C16-H40 | 1.092 |

| angle | value (degrees) |
| --- | --- |
| C1-O2-C3 | 115.4 |
| O2-C3-C4 | 111.4 |
| O2-C3-C10 | 104.9 |
| O2-C3-O17 | 111.7 |
| C4-C3-C10 | 111.1 |
| C4-C3-O17 | 102.7 |
| C10-C3-O17 | 115.3 |
| C3-C4-C5 | 112.0 |
| C4-C5-C6 | 109.8 |
| C5-C6-S7 | 111.7 |
| C5-C6-N9 | 109.4 |
| S7-C6-N9 | 113.4 |
| C6-S7-C8 | 99.4 |
| C6-N9-C10 | 120.9 |

**CO[C@]12CC[C@@H](SC)N[C@@]1(NN)CCCCO2**

| bond | length (Å) |
| --- | --- |
| C1-O2 | 1.417 |
| O2-C3 | 1.416 |
| C3-C4 | 1.523 |
| C4-C5 | 1.527 |
| C5-C6 | 1.537 |
| C6-S7 | 1.803 |
| S7-C8 | 1.800 |
| C6-N9 | 1.454 |
| N9-C10 | 1.478 |
| C10-N11 | 1.460 |
| N11-N12 | 1.425 |
| C10-C13 | 1.537 |
| C13-C14 | 1.527 |
| C14-C15 | 1.523 |
| C15-C16 | 1.514 |
| C16-O17 | 1.430 |
| C10-C3 | 1.574 |
| O17-C3 | 1.397 |
| C1-H18 | 1.089 |
| C1-H19 | 1.091 |
| C1-H20 | 1.086 |
| C4-H21 | 1.089 |
| C4-H22 | 1.090 |
| C5-H23 | 1.090 |
| C5-H24 | 1.092 |
| C6-H25 | 1.090 |
| C8-H26 | 1.087 |
| C8-H27 | 1.088 |
| C8-H28 | 1.086 |
| N9-H29 | 1.014 |
| N11-H30 | 1.008 |
| N12-H31 | 1.012 |
| N12-H32 | 1.018 |
| C13-H33 | 1.093 |
| C13-H34 | 1.092 |
| C14-H35 | 1.092 |
| C14-H36 | 1.090 |
| C15-H37 | 1.093 |
| C15-H38 | 1.092 |
| C16-H39 | 1.090 |
| C16-H40 | 1.090 |

| angle | value (degrees) |
| --- | --- |
| C1-O2-C3 | 115.2 |
| O2-C3-C4 | 111.3 |
| O2-C3-C10 | 106.3 |
| O2-C3-O17 | 111.1 |
| C4-C3-C10 | 109.1 |
| C4-C3-O17 | 104.9 |
| C10-C3-O17 | 114.2 |
| C3-C4-C5 | 111.6 |
| C4-C5-C6 | 109.7 |
| C5-C6-S7 | 108.5 |
| C5-C6-N9 | 112.6 |
| S7-C6-N9 | 111.0 |
| C6-S7-C8 | 99.6 |
| C6-N9-C10 | 114.2 |

**O=C(NO)Nc1ccc(F)cc1**

| bond | length (Å) |
| --- | --- |
| O1=C2 | 1.213 |
| C2-N3 | 1.411 |
| N3-O4 | 1.419 |
| C2-N5 | 1.356 |
| N5-C6 | 1.406 |
| C6:C7 | 1.395 |
| C7:C8 | 1.391 |
| C8:C9 | 1.381 |
| C9-F10 | 1.344 |
| C9:C11 | 1.382 |
| C11:C12 | 1.387 |
| C12:C6 | 1.396 |
| N3-H13 | 1.011 |
| O4-H14 | 0.961 |
| N5-H15 | 1.006 |
| C7-H16 | 1.076 |
| C8-H17 | 1.080 |
| C11-H18 | 1.079 |
| C12-H19 | 1.082 |

| angle | value (degrees) |
| --- | --- |
| O1-C2-N3 | 118.7 |
| O1-C2-N5 | 127.3 |
| N3-C2-N5 | 113.9 |
| C2-N3-O4 | 114.4 |
| C2-N5-C6 | 127.2 |
| N5-C6-C7 | 123.2 |
| N5-C6-C12 | 117.0 |
| C7-C6-C12 | 119.7 |
| C6-C7-C8 | 119.6 |
| C7-C8-C9 | 119.6 |
| C8-C9-F10 | 119.2 |
| C8-C9-C11 | 121.8 |
| F10-C9-C11 | 118.9 |
| C9-C11-C12 | 118.5 |

**O=S(=O)(CCl)NCC(F)(F)F**

| bond | length (Å) |
| --- | --- |
| O1=S2 | 1.426 |
| S2=O3 | 1.421 |
| S2-C4 | 1.785 |
| C4-Cl5 | 1.761 |
| S2-N6 | 1.619 |
| N6-C7 | 1.439 |
| C7-C8 | 1.513 |
| C8-F9 | 1.338 |
| C8-F10 | 1.333 |
| C8-F11 | 1.336 |
| C4-H12 | 1.084 |
| C4-H13 | 1.086 |
| N6-H14 | 1.007 |
| C7-H15 | 1.089 |
| C7-H16 | 1.087 |

| angle | value (degrees) |
| --- | --- |
| O1-S2-O3 | 122.9 |
| O1-S2-C4 | 104.8 |
| O1-S2-N6 | 107.2 |
| O3-S2-C4 | 107.4 |
| O3-S2-N6 | 106.6 |
| C4-S2-N6 | 106.9 |
| S2-C4-Cl5 | 111.7 |
| S2-N6-C7 | 124.1 |
| N6-C7-C8 | 112.9 |
| C7-C8-F9 | 112.0 |
| C7-C8-F10 | 110.3 |
| C7-C8-F11 | 111.4 |
| F9-C8-F10 | 107.8 |
| F9-C8-F11 | 107.3 |